Geometry and vibrations of C=C[C@H]1CC[C@H](Cc2ccccc2)CC1, C15H20 (calculated, gas phase, Å, at the energy minimum):

35
C=C[C@H]1CC[C@H](Cc2ccccc2)CC1 C15H20
C -0.013 0.949 1.703
C 1.071 -3.493 -1.910
H 2.029 -0.868 1.804
C -1.959 2.466 1.152
H 1.336 3.078 0.721
H 0.427 5.177 -0.196
H -1.141 0.435 -0.772
H 1.113 -5.365 -2.882
C 0.559 -2.596 -0.828
C -0.584 2.241 1.188
H 0.823 1.164 2.374
C 0.482 0.020 0.590
H -0.163 -3.160 -0.226
H -0.986 -1.704 -2.041
H -1.407 -0.945 0.282
H 1.790 -3.050 -2.594
H -2.021 5.551 -0.256
H 2.181 -3.010 0.534
H 0.499 -1.730 1.831
C -0.652 -0.432 -0.325
C -0.246 4.419 0.177
H -0.767 0.422 2.293
H 0.542 -0.840 -2.068
H -0.006 -5.235 -1.417
C -1.621 4.630 0.145
C 0.264 3.235 0.695
C -0.155 -1.376 -1.414
H 2.452 -1.628 -0.515
H 1.205 0.578 -0.018
H -2.630 1.707 1.533
C 1.695 -2.139 0.090
C 1.196 -1.194 1.177
C -2.476 3.651 0.636
H -3.546 3.808 0.618
C 0.709 -4.764 -2.081

Harmonic vibrations (cm^-1): 32, 42, 49, 81, 92, 195, 208, 228, 239, 288, 334, 349, 394, 411, 422, 461, 488, 502, 582, 595, 629, 679, 711, 757, 795, 802, 829, 853, 859, 911, 925, 929, 932, 954, 986, 992, 998, 1003, 1019, 1021, 1040, 1050, 1076, 1081, 1084, 1119, 1126, 1161, 1171, 1175, 1198, 1218, 1234, 1242, 1273, 1282, 1305, 1318, 1325, 1331, 1333, 1345, 1356, 1371, 1375, 1392, 1394, 1407, 1465, 1483, 1486, 1489, 1492, 1496, 1504, 1533, 1632, 1654, 1692, 2990, 3002, 3003, 3009, 3012, 3019, 3023, 3061, 3069, 3073, 3075, 3077, 3127, 3142, 3164, 3170, 3184, 3193, 3206, 3232
Zero-point energy: 196.0 kcal/mol
Entropy at 298.15 K (vibrations below 60 cm^-1 counted as 60): 491.3 J/(mol K)
Rotational constants (GHz): 1.619, 0.247, 0.236